## Geometry and vibrations of COCC(O)(O)CSC, C5H12O3S (calculated, isolated molecules, Å, at the energy minimum)

Frequencies (harmonic, cm-1): 58, 64, 100, 130, 136, 181, 209, 240, 282, 330, 353, 419, 458, 469, 498, 571, 676, 718, 778, 834, 866, 929, 974, 988, 1008, 1038, 1113, 1152, 1190, 1196, 1235, 1266, 1277, 1342, 1345, 1361, 1384, 1443, 1472, 1477, 1482, 1494, 1498, 1499, 1526, 3024, 3038, 3055, 3062, 3104, 3107, 3123, 3143, 3150, 3175, 3708, 3754
Zero-point energy: 110.8 kcal/mol
Entropy at 298.15 K (vibrations below 60 cm^-1 counted as 60): 437.6 J/(mol K)
Rotational constants (GHz): 3.357, 0.693, 0.666

21
C5H12O3S
C 0.498 2.777 -1.555
O 1.323 1.765 -0.993
C 0.874 1.294 0.259
C -0.050 0.091 0.093
O -1.274 0.575 -0.392
O 0.535 -0.813 -0.809
C -0.237 -0.636 1.420
S -1.545 -1.877 1.395
C -0.694 -3.263 0.616
H 0.984 3.095 -2.472
H 0.427 3.628 -0.874
H -0.501 2.404 -1.770
H 0.361 2.081 0.818
H 1.759 0.975 0.810
H -1.892 -0.168 -0.349
H 0.896 -0.270 -1.520
H 0.699 -1.097 1.732
H -0.542 0.090 2.175
H -0.381 -3.011 -0.391
H 0.166 -3.555 1.214
H -1.407 -4.085 0.594